Geometry and vibrations of CCOCOB(O)N(N)c1cnn(C#N)n1, C6H11BN6O3, computed (gas phase, Å, at the energy minimum)

Vibrational wavenumbers, cm⁻¹: 19, 25, 49, 58, 81, 99, 110, 123, 150, 175, 226, 248, 262, 297, 315, 338, 358, 378, 447, 460, 500, 567, 607, 612, 620, 655, 694, 702, 719, 827, 878, 908, 926, 954, 1013, 1021, 1069, 1093, 1136, 1156, 1174, 1179, 1203, 1204, 1232, 1276, 1300, 1313, 1348, 1367, 1393, 1407, 1420, 1444, 1453, 1475, 1493, 1508, 1510, 1534, 1557, 1603, 1701, 2314, 2990, 3011, 3026, 3053, 3060, 3134, 3140, 3313, 3461, 3532, 3775
Zero-point energy: 129.8 kcal/mol
Entropy at 298.15 K (vibrations below 60 cm^-1 counted as 60): 544.9 J/(mol K)
Rotational constants (GHz): 1.139, 0.222, 0.198

27
CCOCOB(O)N(N)c1cnn(C#N)n1
C 1.9273 0.6600 -4.0679
C 2.4698 0.8975 -2.6810
O 1.5396 0.3720 -1.7491
C 1.9709 0.5566 -0.4341
O 0.9394 0.1316 0.4104
B -0.0895 0.9888 0.6693
O -0.0537 2.2966 0.3236
N -1.2376 0.4705 1.3722
N -2.2557 1.4098 1.6680
C -1.4500 -0.8296 1.7680
C -0.6347 -1.9841 1.5844
N -1.2394 -3.0190 2.1270
N -2.3752 -2.5002 2.6150
C -3.2854 -3.2445 3.2661
N -4.0738 -3.8787 3.8286
N -2.5472 -1.1712 2.4214
H 2.6163 1.0528 -4.8138
H 1.7925 -0.4048 -4.2448
H 0.9660 1.1552 -4.1858
H 3.4404 0.4046 -2.5542
H 2.6104 1.9677 -2.4943
H 2.8413 -0.0687 -0.2199
H 2.2093 1.6099 -0.2564
H -0.8698 2.7151 0.6224
H -2.4059 1.4074 2.6716
H -3.1215 1.0756 1.2571
H 0.3161 -2.0711 1.0964